## Deprotonation enthalpies (computed, isolated molecules, 298.15 K, ±0.02 eV)

### COc1ccc(C(O)C(O)Cc2cccs2)cc1

ion formed: atom | deprotonation enthalpy (eV)
COc1ccc(C(O)C([O-])Cc2cccs2)cc1: O | 15.292
COc1ccc(C([O-])C(O)Cc2cccs2)cc1: O | 15.341

### NCCOc1ccccc1

[NH-]CCOc1ccccc1: N | 16.918

### O=C(CC1CC1)OC[N+](=O)[O-]

O=C(CC1CC1)O[CH-][N+](=O)[O-]: C | 15.156
O=C([CH-]C1CC1)OC[N+](=O)[O-]: C | 15.352

### C#CNC(NC)Oc1conn1

C#C[N-]C(NC)Oc1conn1: N | 14.620
[C-]#CNC(NC)Oc1conn1: C | 15.931

### CC(=O)C1CC(=O)N(Br)C1

[CH2-]C(=O)C1CC(=O)N(Br)C1: C | 15.221
CC(=O)[C-]1CC(=O)N(Br)C1: C | 15.232
CC(=O)C1[CH-]C(=O)N(Br)C1: C | 15.298